# Reaction thermochemistry, calculated (gas phase, 298.15 K, ±0.6 kcal/mol)

reaction,reaction enthalpy (kcal/mol)
CC(N)(C#N)C(F)(F)F + C → C#N + CC(C)(N)C(F)(F)F,0.3
CC(N)(C#N)C(F)(F)F + O → CC(N)(C(N)=O)C(F)(F)F,-22.3
CC(N)(C#N)C(F)(F)F + ClCl → N#CC(N)(CCl)C(F)(F)F + Cl,-24.6